**Computed conformers of CC(=O)N[C@H]1C[C@@H]1CCl (isolated molecules, atoms numbered as in the SMILES, hydrogens last, machine-learned potential, ±0.4 kJ/mol)**

| conformer | shape | relative energy (kJ/mol) |
| --- | --- | --- |
| 1 | C1-C2-N4-C5 -173°; C2-N4-C5-C6 -144°; C6-C7-C8-Cl9 81° | 0.0 |
| 2 | C1-C2-N4-C5 -176°; C2-N4-C5-C6 -143°; C6-C7-C8-Cl9 82° | 0.8 |
| 3 | C1-C2-N4-C5 -174°; C2-N4-C5-C6 -136°; C6-C7-C8-Cl9 -32° | 1.7 |
| 4 | C1-C2-N4-C5 12°; C2-N4-C5-C6 -153°; C6-C7-C8-Cl9 -156° | 4.7 |
| 5 | C1-C2-N4-C5 -11°; C2-N4-C5-C6 79°; C6-C7-C8-Cl9 -149° | 6.2 |